Computed bonds broken and formed (gas phase, 298.15 K, bond dissociation enthalpies in kJ/mol, machine-learned potential, ±3 kJ/mol)

NCCC1Cc2cccc(C(N)=O)c2SC1S + Cl (hydrogen chloride) → NCCC1Cc2cc(Cl)cc(C(N)=O)c2SC1S + [H][H] (hydrogen)
Broken: C-H in NCCC1Cc2cccc(C(N)=O)c2SC1S 472.4, Cl-H in Cl (hydrogen chloride) 431.1
Formed: C-Cl in NCCC1Cc2cc(Cl)cc(C(N)=O)c2SC1S 401.5, H-H in [H][H] (hydrogen) 435.4
ΔH = 903.5 - 836.9 = 66.6 kJ/mol